Bond dissociation enthalpy by substituent (calculated, gas phase, 298.15 K, ±0.5 kcal/mol)

| substituent | molecule | product | bond dissociation enthalpy (kcal/mol) |
| --- | --- | --- | --- |
| carbamoyl | NC(=O)c1cccc(C=O)c1 | NC(=O)c1[c]c(C=O)ccc1 + [H] | 112.1 |
| dimethylamino | CN(C)c1cccc(C=O)c1 | CN(C)c1[c]c(C=O)ccc1 + [H] | 112.6 |
| acetyl | CC(=O)c1cccc(C=O)c1 | CC(=O)c1[c]c(C=O)ccc1 + [H] | 112.9 |
| cyclopropyl | O=Cc1cccc(C2CC2)c1 | O=Cc1[c]c(C2CC2)ccc1 + [H] | 112.9 |
| vinyl | C=Cc1cccc(C=O)c1 | C=Cc1[c]c(C=O)ccc1 + [H] | 112.9 |
| methyl | Cc1cccc(C=O)c1 | Cc1[c]c(C=O)ccc1 + [H] | 113.2 |
| ethyl | CCc1cccc(C=O)c1 | CCc1[c]c(C=O)ccc1 + [H] | 113.2 |
| phenyl | O=Cc1cccc(-c2ccccc2)c1 | O=Cc1[c]c(-c2ccccc2)ccc1 + [H] | 113.3 |
| H | O=Cc1ccccc1 | O=Cc1[c]cccc1 + [H] | 113.4 |
| aminomethyl | NCc1cccc(C=O)c1 | NCc1[c]c(C=O)ccc1 + [H] | 113.4 |
| benzyl | O=Cc1cccc(Cc2ccccc2)c1 | O=Cc1[c]c(Cc2ccccc2)ccc1 + [H] | 113.5 |
| hydroxymethyl | O=Cc1cccc(CO)c1 | O=Cc1[c]c(CO)ccc1 + [H] | 113.5 |
| tert-butyl | CC(C)(C)c1cccc(C=O)c1 | CC(C)(C)c1[c]c(C=O)ccc1 + [H] | 113.5 |
| isopropyl | CC(C)c1cccc(C=O)c1 | CC(C)c1[c]c(C=O)ccc1 + [H] | 114.2 |
| acetoxy | CC(=O)Oc1cccc(C=O)c1 | CC(=O)Oc1[c]c(C=O)ccc1 + [H] | 114.2 |
| acetamido | CC(=O)Nc1cccc(C=O)c1 | CC(=O)Nc1[c]c(C=O)ccc1 + [H] | 114.2 |
| formyl | O=Cc1cccc(C=O)c1 | O=Cc1[c]c(C=O)ccc1 + [H] | 114.2 |
| methoxy | COc1cccc(C=O)c1 | COc1[c]c(C=O)ccc1 + [H] | 114.4 |
| methylthio | CSc1cccc(C=O)c1 | CSc1[c]c(C=O)ccc1 + [H] | 114.4 |
| mercapto | O=Cc1cccc(S)c1 | O=Cc1[c]c(S)ccc1 + [H] | 114.4 |
| methoxycarbonyl | COC(=O)c1cccc(C=O)c1 | COC(=O)c1[c]c(C=O)ccc1 + [H] | 114.4 |
| amino | Nc1cccc(C=O)c1 | Nc1[c]c(C=O)ccc1 + [H] | 114.5 |
| carboxy | O=Cc1cccc(C(=O)O)c1 | O=Cc1[c]c(C(=O)O)ccc1 + [H] | 114.6 |
| ethynyl | C#Cc1cccc(C=O)c1 | C#Cc1[c]c(C=O)ccc1 + [H] | 114.7 |
| bromo | O=Cc1cccc(Br)c1 | O=Cc1[c]c(Br)ccc1 + [H] | 114.7 |
| trifluoromethyl | O=Cc1cccc(C(F)(F)F)c1 | O=Cc1[c]c(C(F)(F)F)ccc1 + [H] | 114.9 |
| hydroxy | O=Cc1cccc(O)c1 | O=Cc1[c]c(O)ccc1 + [H] | 114.9 |
| methylsulfonyl | CS(=O)(=O)c1cccc(C=O)c1 | CS(=O)(=O)c1[c]c(C=O)ccc1 + [H] | 115.1 |
| chloro | O=Cc1cccc(Cl)c1 | O=Cc1[c]c(Cl)ccc1 + [H] | 115.2 |
| cyano | N#Cc1cccc(C=O)c1 | N#Cc1[c]c(C=O)ccc1 + [H] | 115.2 |
| fluoro | O=Cc1cccc(F)c1 | O=Cc1[c]c(F)ccc1 + [H] | 116.2 |
| nitro | O=Cc1cccc([N+](=O)[O-])c1 | O=Cc1[c]c([N+](=O)[O-])ccc1 + [H] | 116.3 |

| substituent | molecule | product | bond dissociation enthalpy (kcal/mol) |
| --- | --- | --- | --- |
| bromo | CN(C)CCCBr | CN(C)C[CH]CBr + [H] | 96.0 |
| methylthio | CSCCCN(C)C | CSC[CH]CN(C)C + [H] | 97.3 |
| hydroxymethyl | CN(C)CCCCO | CN(C)C[CH]CCO + [H] | 97.6 |
| carboxy | CN(C)CCCC(=O)O | CN(C)C[CH]CC(=O)O + [H] | 97.7 |
| methylsulfonyl | CN(C)CCCS(C)(=O)=O | CN(C)C[CH]CS(C)(=O)=O + [H] | 97.8 |
| mercapto | CN(C)CCCS | CN(C)C[CH]CS + [H] | 97.9 |
| tert-butyl | CN(C)CCCC(C)(C)C | CN(C)C[CH]CC(C)(C)C + [H] | 97.9 |
| isopropyl | CC(C)CCCN(C)C | CC(C)C[CH]CN(C)C + [H] | 97.9 |
| carbamoyl | CN(C)CCCC(N)=O | CN(C)C[CH]CC(N)=O + [H] | 98.0 |
| benzyl | CN(C)CCCCc1ccccc1 | CN(C)C[CH]CCc1ccccc1 + [H] | 98.0 |
| chloro | CN(C)CCCCl | CN(C)C[CH]CCl + [H] | 98.0 |
| aminomethyl | CN(C)CCCCN | CN(C)C[CH]CCN + [H] | 98.2 |
| H | CCCN(C)C | C[CH]CN(C)C + [H] | 98.3 |
| ethyl | CCCCCN(C)C | CCC[CH]CN(C)C + [H] | 98.5 |
| methyl | CCCCN(C)C | CC[CH]CN(C)C + [H] | 98.5 |
| cyclopropyl | CN(C)CCCC1CC1 | CN(C)C[CH]CC1CC1 + [H] | 98.5 |
| propargyl | C#CCCCCN(C)C | C#CCC[CH]CN(C)C + [H] | 98.6 |
| dimethylamino | CN(C)CCCN(C)C | CN(C)C[CH]CN(C)C + [H] | 98.6 |
| fluoromethyl | CN(C)CCCCF | CN(C)C[CH]CCF + [H] | 98.9 |
| methoxymethyl | COCCCCN(C)C | COCC[CH]CN(C)C + [H] | 98.9 |
| phenyl | CN(C)CCCc1ccccc1 | CN(C)C[CH]Cc1ccccc1 + [H] | 98.9 |
| acetamido | CC(=O)NCCCN(C)C | CC(=O)NC[CH]CN(C)C + [H] | 99.1 |
| cyanomethyl | CN(C)CCCCC#N | CN(C)C[CH]CCC#N + [H] | 99.1 |
| formyl | CN(C)CCCC=O | CN(C)C[CH]CC=O + [H] | 99.1 |
| vinyl | C=CCCCN(C)C | C=CC[CH]CN(C)C + [H] | 99.2 |
| trifluoromethyl | CN(C)CCCC(F)(F)F | CN(C)C[CH]CC(F)(F)F + [H] | 99.3 |
| nitro | CN(C)CCC[N+](=O)[O-] | CN(C)C[CH]C[N+](=O)[O-] + [H] | 99.3 |
| acetyl | CC(=O)CCCN(C)C | CC(=O)C[CH]CN(C)C + [H] | 99.6 |
| ethynyl | C#CCCCN(C)C | C#CC[CH]CN(C)C + [H] | 99.6 |
| methoxy | COCCCN(C)C | COC[CH]CN(C)C + [H] | 99.8 |
| hydroxy | CN(C)CCCO | CN(C)C[CH]CO + [H] | 99.9 |
| acetoxy | CC(=O)OCCCN(C)C | CC(=O)OC[CH]CN(C)C + [H] | 100.0 |
| amino | CN(C)CCCN | CN(C)C[CH]CN + [H] | 100.0 |
| methoxycarbonyl | COC(=O)CCCN(C)C | COC(=O)C[CH]CN(C)C + [H] | 100.0 |
| fluoro | CN(C)CCCF | CN(C)C[CH]CF + [H] | 100.1 |
| cyano | CN(C)CCCC#N | CN(C)C[CH]CC#N + [H] | 100.4 |

| substituent | molecule | product | bond dissociation enthalpy (kcal/mol) |
| --- | --- | --- | --- |
| 2-thienyl | C1=C(c2cccs2)CC1 | [CH]1C=C(c2cccs2)C1 + [H] | 85.1 |
| 2-furyl | C1=C(c2ccco2)CC1 | [CH]1C=C(c2ccco2)C1 + [H] | 85.2 |
| 4-nitrophenyl | O=[N+]([O-])c1ccc(C2=CCC2)cc1 | O=[N+]([O-])c1ccc(C2=C[CH]C2)cc1 + [H] | 85.3 |
| 4-(trifluoromethyl)phenyl | FC(F)(F)c1ccc(C2=CCC2)cc1 | FC(F)(F)c1ccc(C2=C[CH]C2)cc1 + [H] | 85.9 |
| 4-aminophenyl | Nc1ccc(C2=CCC2)cc1 | Nc1ccc(C2=C[CH]C2)cc1 + [H] | 86.1 |
| 4-pyridyl | C1=C(c2ccncc2)CC1 | [CH]1C=C(c2ccncc2)C1 + [H] | 86.1 |
| 4-methylphenyl | Cc1ccc(C2=CCC2)cc1 | Cc1ccc(C2=C[CH]C2)cc1 + [H] | 86.1 |
| phenyl | C1=C(c2ccccc2)CC1 | [CH]1C=C(c2ccccc2)C1 + [H] | 86.1 |
| 4-fluorophenyl | Fc1ccc(C2=CCC2)cc1 | Fc1ccc(C2=C[CH]C2)cc1 + [H] | 86.4 |
| ethynyl | C#CC1=CCC1 | C#CC1=C[CH]C1 + [H] | 86.6 |
| propynyl | CC#CC1=CCC1 | CC#CC1=C[CH]C1 + [H] | 86.6 |
| formyl | O=CC1=CCC1 | O=CC1=C[CH]C1 + [H] | 86.7 |
| acetyl | CC(=O)C1=CCC1 | CC(=O)C1=C[CH]C1 + [H] | 87.3 |
| cyano | N#CC1=CCC1 | N#CC1=C[CH]C1 + [H] | 87.9 |
| dihydroxyboryl | OB(O)C1=CCC1 | OB(O)C1=C[CH]C1 + [H] | 88.1 |
| trimethylsilyl | C[Si](C)(C)C1=CCC1 | C[Si](C)(C)C1=C[CH]C1 + [H] | 88.1 |
| carboxy | O=C(O)C1=CCC1 | O=C(O)C1=C[CH]C1 + [H] | 88.2 |
| silyl | [SiH3]C1=CCC1 | [SiH3]C1=C[CH]C1 + [H] | 89.2 |
| dimethylphosphino | CP(C)C1=CCC1 | CP(C)C1=C[CH]C1 + [H] | 89.2 |
| oxiranyl | C1=C(C2CO2)CC1 | [CH]1C=C(C2CO2)C1 + [H] | 89.3 |
| acetamido | CC(=O)NC1=CCC1 | CC(=O)NC1=C[CH]C1 + [H] | 90.8 |
| dimethylamino | CN(C)C1=CCC1 | CN(C)C1=C[CH]C1 + [H] | 91.0 |
| isopropyl | CC(C)C1=CCC1 | CC(C)C1=C[CH]C1 + [H] | 91.0 |
| methoxymethyl | COCC1=CCC1 | COCC1=C[CH]C1 + [H] | 91.1 |
| hydroxymethyl | OCC1=CCC1 | OCC1=C[CH]C1 + [H] | 91.1 |
| 2-oxopropyl | CC(=O)CC1=CCC1 | CC(=O)CC1=C[CH]C1 + [H] | 91.2 |
| difluoromethyl | FC(F)C1=CCC1 | FC(F)C1=C[CH]C1 + [H] | 91.2 |
| methyl | CC1=CCC1 | CC1=C[CH]C1 + [H] | 91.4 |
| trifluoromethyl | FC(F)(F)C1=CCC1 | FC(F)(F)C1=C[CH]C1 + [H] | 91.5 |
| 2-hydroxyethyl | OCCC1=CCC1 | OCCC1=C[CH]C1 + [H] | 91.5 |
| amino | NC1=CCC1 | NC1=C[CH]C1 + [H] | 91.6 |
| carboxymethyl | O=C(O)CC1=CCC1 | O=C(O)CC1=C[CH]C1 + [H] | 91.6 |
| bromo | BrC1=CCC1 | BrC1=C[CH]C1 + [H] | 91.6 |
| chloro | ClC1=CCC1 | ClC1=C[CH]C1 + [H] | 91.7 |
| propargyl | C#CCC1=CCC1 | C#CCC1=C[CH]C1 + [H] | 91.7 |
| cyanomethyl | N#CCC1=CCC1 | N#CCC1=C[CH]C1 + [H] | 91.8 |
| acetoxy | CC(=O)OC1=CCC1 | CC(=O)OC1=C[CH]C1 + [H] | 92.7 |
| phenoxy | C1=C(Oc2ccccc2)CC1 | [CH]1C=C(Oc2ccccc2)C1 + [H] | 93.0 |
| methoxy | COC1=CCC1 | COC1=C[CH]C1 + [H] | 93.4 |
| trifluoromethoxy | FC(F)(F)OC1=CCC1 | FC(F)(F)OC1=C[CH]C1 + [H] | 93.7 |